Computed bond dissociation enthalpies (gas phase, 298.15 K, some bonds left out, machine-learned potential, ±0.02 eV)

**C=Cc1cccc(S(=O)(=O)NCC2CC2)c1**

| bond | radicals formed | bond dissociation enthalpy (eV) |
| --- | --- | --- |
| N-S | C=Cc1cccc([S](=O)=O)c1 + [NH]CC1CC1 | 3.251 |
| C-S | C=Cc1c[c]ccc1 + O=[S](=O)NCC1CC1 | 3.694 |
| C-N | C=Cc1cccc(S([NH])(=O)=O)c1 + [CH2]C1CC1 | 3.909 |
| C-H | C=Cc1cccc(S(=O)(=O)N[CH]C2CC2)c1 + [H] | 4.057 |
| C-C | [CH2]NS(=O)(=O)c1cccc(C=C)c1 + [CH]1CC1 | 4.123 |
| N-H | C=Cc1cccc(S(=O)(=O)[N]CC2CC2)c1 + [H] | 4.406 |
| C-H | C=[C]c1cccc(S(=O)(=O)NCC2CC2)c1 + [H] | 4.486 |
| C-H | C=Cc1cccc(S(=O)(=O)NC[C]2CC2)c1 + [H] | 4.672 |
| C-H | C=Cc1cccc(S(=O)(=O)NCC2[CH]C2)c1 + [H] | 4.732 |
| C-H | [CH]=Cc1cccc(S(=O)(=O)NCC2CC2)c1 + [H] | 4.863 |
| C-H | C=Cc1[c]ccc(S(=O)(=O)NCC2CC2)c1 + [H] | 4.878 |
| C-H | C=Cc1c[c]cc(S(=O)(=O)NCC2CC2)c1 + [H] | 4.901 |
| C-H | C=Cc1[c]c(S(=O)(=O)NCC2CC2)ccc1 + [H] | 4.962 |
| C-H | C=Cc1cc[c]c(S(=O)(=O)NCC2CC2)c1 + [H] | 4.971 |
| C-C | [CH]=C + O=S(=O)(NCC1CC1)c1c[c]ccc1 | 5.046 |

**CON1CCOC(C(N)=O)C1**

| bond | radicals formed | bond dissociation enthalpy (eV) |
| --- | --- | --- |
| N-O | C[O] + NC(=O)C1C[N]CCO1 | 2.412 |
| C-O | [CH3] + NC(=O)C1CN([O])CCO1 | 2.413 |
| C-C | CON1C[CH]OCC1 + N[C]=O | 3.770 |
| C-H | CON1[CH]COC(C(N)=O)C1 + [H] | 4.163 |
| C-H | CON1[CH]C(C(N)=O)OCC1 + [H] | 4.184 |
| C-H | [CH2]ON1CCOC(C(N)=O)C1 + [H] | 4.204 |
| C-H | CON1C[CH]OC(C(N)=O)C1 + [H] | 4.243 |
| C-N | CON1CCOC([C]=O)C1 + [NH2] | 4.466 |
| N-H | CON1CCOC(C([NH])=O)C1 + [H] | 5.051 |

**CC(=O)OCP(C)(C)=O**

| bond | radicals formed | bond dissociation enthalpy (eV) |
| --- | --- | --- |
| C-P | [CH2]OC(C)=O + C[P](C)=O | 3.503 |
| C-O | CC([O])=O + [CH2]P(C)(C)=O | 3.686 |
| C-P | CC(=O)OC[P](C)=O + [CH3] | 3.790 |
| C-O | C[C]=O + CP(C)(=O)C[O] | 4.093 |
| C-C | [CH3] + CP(C)(=O)CO[C]=O | 4.117 |
| C-H | CC(=O)O[CH]P(C)(C)=O + [H] | 4.165 |
| C-H | [CH2]C(=O)OCP(C)(C)=O + [H] | 4.271 |
| C-H | [CH2]P(C)(=O)COC(C)=O + [H] | 4.459 |

**CS(=O)(=O)c1nccc([N+](=O)[O-])n1**

| bond | radicals formed | bond dissociation enthalpy (eV) |
| --- | --- | --- |
| C-N | CS(=O)(=O)c1n[c]ccn1 + O=[N+][O-] | 2.737 |
| C-S | C[S](=O)=O + O=[N+]([O-])c1ccn[c]n1 | 3.189 |
| C-S | [CH3] + O=[N+]([O-])c1ccnc([S](=O)=O)n1 | 3.274 |
| C-H | [CH2]S(=O)(=O)c1nccc([N+](=O)[O-])n1 + [H] | 4.558 |
| C-H | CS(=O)(=O)c1n[c]cc([N+](=O)[O-])n1 + [H] | 4.739 |
| C-H | CS(=O)(=O)c1nc[c]c([N+](=O)[O-])n1 + [H] | 5.095 |